## Isomers of C7H11F3O2S2 (computed, isolated molecules, 298.15 K, machine-learned potential, ±0.2 kcal/mol)

{"isomer": "CS(=O)(=O)[C@@H]1CC[C@H](C(F)(F)F)SC1", "relative_enthalpy_kcal_per_mol": 0.0}
{"isomer": "CS(=O)(=O)[C@@H]1CC[C@@H](C(F)(F)F)SC1", "relative_enthalpy_kcal_per_mol": 0.6}